**Computed bond lengths and angles of C1CNCC[C@@H]2C[C@@H]2C1 (isolated molecules, atoms numbered as in the SMILES, hydrogens last)**

bond,length (Å)
C1-C2,1.525
C2-N3,1.465
N3-C4,1.460
C4-C5,1.525
C5-C6,1.509
C6-C7,1.506
C7-C8,1.503
C8-C9,1.505
C9-C1,1.526
C8-C6,1.507
C1-H10,1.092
C1-H11,1.094
C2-H12,1.092
C2-H13,1.095
N3-H14,1.008
C4-H15,1.091
C4-H16,1.101
C5-H17,1.094
C5-H18,1.091
C6-H19,1.084
C7-H20,1.079
C7-H21,1.082
C8-H22,1.084
C9-H23,1.092
C9-H24,1.090

angle,value (degrees)
C2-C1-C9,113.7
C1-C2-N3,112.9
C2-N3-C4,115.7
N3-C4-C5,113.6
C4-C5-C6,114.9
C5-C6-C7,119.7
C5-C6-C8,122.5
C7-C6-C8,59.9
C6-C7-C8,60.1
C7-C8-C9,121.2
C7-C8-C6,60.0
C9-C8-C6,121.1
C8-C9-C1,112.2